## Calculated reaction thermochemistry (gas phase, 298.15 K, ±0.6 kcal/mol)

reaction,reaction enthalpy (kcal/mol),ΔG (kcal/mol)
O=CCPCCO + [H][H] ⇌ OCCPCCO,-16.4,-7.4
CC1CC(S)CC(Cl)C1=O + Cl ⇌ CC1CC(S)CCC1=O + ClCl,28.2,27.6
O=[N+]([O-])c1occ(CO)c1Cl + O ⇌ OCc1cocc1Cl + O[N+](=O)[O-],22.4,21.4